Geometry (computed, gas phase, Å, at the energy minimum)

28
C12H15N
H 0.686 -1.679 -1.598
H -2.985 -0.199 3.271
H 2.483 2.428 -1.026
N -0.774 -2.739 0.606
C -1.471 -2.697 1.798
C -0.575 0.765 1.185
C 2.681 1.560 -1.655
C 0.139 1.226 0.095
H 0.273 2.759 -2.320
H 1.082 2.222 -3.792
C 0.600 0.357 -0.918
H 1.623 0.055 -2.739
C -2.205 -0.926 3.499
H 3.252 1.899 -2.521
C 0.337 -1.001 -0.828
C -0.848 -0.606 1.288
H -0.915 1.453 1.947
H 3.297 0.866 -1.085
H -2.663 -1.751 4.043
C -1.542 -1.412 2.254
C -0.383 -1.466 0.273
H -1.491 -0.440 4.165
H -1.866 -3.600 2.232
H -0.396 1.417 -3.245
H -0.596 -3.563 0.067
C 0.532 1.882 -2.914
C 1.374 0.904 -2.096
H 0.352 2.284 0.015
SMILES: Cc1c[nH]c2cc(C(C)C)ccc12

30
C9H19NO
H 0.152 -4.346 0.927
C 0.720 -0.761 -0.096
O -0.078 -3.437 0.733
N 0.546 1.369 -1.348
C -0.130 -1.733 -0.916
H 1.288 -3.344 -0.829
H -0.043 1.981 2.859
C -1.670 0.495 1.235
C 0.224 -3.175 -0.634
C -0.463 1.350 0.836
H -2.194 0.972 2.065
H -1.493 3.184 1.265
H -0.117 3.382 0.163
H -1.613 2.682 -0.431
H -0.353 -3.836 -1.286
C -0.950 2.736 0.431
H 0.833 0.524 2.398
H -2.372 0.401 0.406
C 0.303 0.682 -0.302
H 0.001 -1.541 -1.982
H 0.635 -1.030 0.954
H 1.976 1.563 -2.829
C 1.294 0.802 -2.452
H 1.771 -0.885 -0.366
C 0.480 1.490 2.038
H 1.870 -0.096 -2.217
H -1.187 -1.583 -0.690
H 1.347 2.097 1.774
H -1.382 -0.506 1.556
H 0.603 0.565 -3.262
SMILES: C/N=C(\CCCO)C(C)(C)C

18
C4H6F3N3OS
H 2.579 -1.657 -2.617
O 0.280 -2.022 -1.206
H -1.900 2.542 1.305
C 2.622 -1.566 -1.535
C -0.438 1.399 0.544
C 1.239 -1.290 -1.025
C -2.632 0.640 1.373
N -1.764 1.635 0.888
F -2.150 -0.028 2.426
H -0.844 -0.540 -0.147
F -2.893 -0.277 0.436
S 0.696 2.604 0.663
H 1.748 0.631 -0.271
N -0.169 0.173 0.103
H 2.957 -2.517 -1.130
F -3.769 1.213 1.738
N 1.110 -0.155 -0.284
H 3.330 -0.787 -1.261
SMILES: CC(=O)NNC(=S)NC(F)(F)F

28
C10H14ClF3
C -1.173 0.439 -0.231
H 1.582 0.966 -0.181
H -1.483 -1.244 -1.516
C 0.436 -3.005 -1.128
F 1.051 2.001 3.595
C -0.971 0.749 1.226
H 0.895 -0.814 -2.557
C 0.410 -1.569 -0.639
H 0.009 -3.055 -2.131
C -1.024 -1.058 -0.540
H 0.162 2.544 1.112
C -0.226 2.055 3.186
F -0.674 3.280 3.505
H 1.460 -3.374 -1.166
C -0.338 1.807 1.723
F -0.913 1.180 3.924
H 2.291 -1.005 -1.502
C 1.254 -0.668 -1.533
H -1.428 0.054 1.921
H -0.706 1.133 -2.197
H -1.570 -1.659 0.190
H -0.390 2.323 -0.956
Cl 1.147 -1.573 1.021
H -2.224 0.680 -0.429
H 1.729 1.398 -1.876
C -0.309 1.260 -1.186
C 1.147 0.807 -1.168
H -0.141 -3.649 -0.468
SMILES: C[C@@]1(Cl)CCC[C@H](/C=C/C(F)(F)F)C1

28
C10H14ClF3
C 0.846 2.227 -1.960
C -1.345 -1.835 0.988
C 1.077 -1.503 1.652
F 1.230 3.282 0.121
H 0.899 -0.489 2.006
H 2.104 -1.567 1.299
H -1.962 1.481 0.183
C -0.175 0.456 -0.461
H 0.887 2.729 -2.915
Cl 0.495 -3.562 0.039
F 2.620 1.753 -0.472
C -1.637 0.457 -0.008
H -2.885 -0.430 1.510
H -1.296 0.036 2.075
F 2.623 3.658 -1.479
H -0.677 0.951 -2.538
C 1.826 2.726 -0.946
C -1.831 -0.408 1.232
H -0.270 -1.415 -1.525
H -2.257 0.069 -0.822
H 0.952 -2.187 2.489
H 1.354 -0.989 -0.993
H 0.432 0.905 0.325
C 0.111 -1.860 0.534
C 0.303 -0.984 -0.700
H -1.453 -2.445 1.885
H -1.954 -2.294 0.207
C -0.017 1.239 -1.725
SMILES: C[C@@]1(Cl)CCC[C@H](/C=C\C(F)(F)F)C1